Computed isomers of C7H14P2 (gas phase, 298.15 K, machine-learned potential, ±0.4 kcal/mol)

isomer: ΔH relative to the lowest isomer listed (kcal/mol)
CP(C)C#CCP(C)C: 0.0
CP(C)C1=C[C@H]1P(C)C: 21.6